Heats of reaction, computed (gas phase, 298.15 K, ±0.6 kcal/mol):

reaction,ΔH (kcal/mol),ΔG (kcal/mol),log10 K
CC(=O)NCCN=[N+]=[N-] + O ⇌ CC(=O)O + [N-]=[N+]=NCCN,6.3,4.9,-3.6
CC(=O)NCCN=[N+]=[N-] + C ⇌ CCNC(C)=O + CN=[N+]=[N-],5.8,2.9,-2.1
CSc1ccc(CO)o1 + O[N+](=O)[O-] ⇌ CSc1cc([N+](=O)[O-])c(CO)o1 + O,-29.1,-26.9,19.7
CSc1ccc(CO)o1 ⇌ CSc1ccc(C=O)o1 + [H][H],15.5,7.5,-5.5